Computed isomers (gas phase, 298.15 K):

C14H13N5O (±1.3 kJ/mol)

isomer,enthalpy above the lowest of these (kJ/mol)
CCc1ncc([C@H](O)C#N)nc1/N=C/c1ccncc1,0.0
CCc1ncc([C@H](O)C#N)nc1/N=C\c1ccncc1,19.9

C10H20N2O (±1 kJ/mol)

isomer,enthalpy above the lowest of these (kJ/mol)
CCO[C@H]1C[C@@H]2CC[C@]2(NC)CN1,0.0
CCO[C@H]1C[C@H]2CC[C@@]2(NC)CN1,9.8
CCO[C@H]1C[C@@H]2CC[C@@]2(NC)CN1,39.7
CCO[C@H]1C[C@H]2CC[C@]2(NC)CN1,47.8

C15H23N3O4S2 (±4 kJ/mol)

isomer,enthalpy above the lowest of these (kJ/mol)
O=S(=O)(N/C=C\c1nnc(CCO)o1)[C@]12CCCC[C@@H]1SCCC2,0.0
CNc1cc(C(C)(C)CC(C)=O)c(S(C)(=O)=O)c(/C(=N/O)SC)n1,143.0

C5H7NO2S (±0.8 kJ/mol)

isomer,enthalpy above the lowest of these (kJ/mol)
CC(=O)O/C=C/C=N/S,0.0
CC(=O)O/C=C\C=N\S,1.0
CC(=O)O/C=C/C=N\S,3.1
CC(=O)O/C=C\C=N/S,4.8

C15H20F3N3O3 (±1.4 kJ/mol)

isomer,enthalpy above the lowest of these (kJ/mol)
C[C@H](O/C(=C/N(C)C)c1ccccc1N[C@@]1(O)CN1)OC(F)(F)F,0.0
C[C@H](O/C(=C\N(C)C)c1ccccc1N[C@@]1(O)CN1)OC(F)(F)F,3.3
C[C@H](O/C(=C/N(C)C)c1ccccc1N[C@]1(O)CN1)OC(F)(F)F,7.3
C[C@H](O/C(=C\N(C)C)c1ccccc1N[C@]1(O)CN1)OC(F)(F)F,8.7

C15H26N2OS2 (±1.3 kJ/mol)

isomer,enthalpy above the lowest of these (kJ/mol)
C[C@H](c1ccc(NN)s1)[C@H](CO)[C@H](S)C1CCCCC1,0.0
C[C@H](c1ccc(NN)s1)[C@@H](CO)[C@H](S)C1CCCCC1,8.6

C7H11NO2 (±0.8 kJ/mol)

isomer,enthalpy above the lowest of these (kJ/mol)
C=CCCC(=O)/N=C/OC,0.0
C=CCCC(=O)/N=C\OC,20.2

C6H8O3 (±0.8 kJ/mol)

isomer,enthalpy above the lowest of these (kJ/mol)
C=C(C)[C@H]1O[C@@H]1C(=O)O,0.0
C=C(C)[C@H]1O[C@H]1C(=O)O,6.2